Computed vibrations of Cc1c(S(=O)(=O)N[C@]2(C#N)CC[C@H]3CCCC[C@H]32)nnn1C(C)C, C16H25N5O2S (gas phase, harmonic)

Harmonic vibrations (cm^-1): 26, 28, 46, 52, 75, 80, 99, 118, 123, 140, 150, 151, 188, 203, 217, 227, 235, 251, 258, 266, 289, 294, 312, 315, 358, 367, 370, 400, 426, 440, 463, 479, 514, 529, 558, 570, 581, 608, 615, 627, 658, 685, 701, 717, 729, 783, 792, 828, 845, 871, 889, 909, 914, 927, 943, 961, 969, 984, 998, 1008, 1034, 1062, 1064, 1071, 1076, 1089, 1099, 1108, 1112, 1131, 1165, 1166, 1170, 1172, 1201, 1218, 1220, 1240, 1254, 1272, 1285, 1290, 1295, 1302, 1322, 1340, 1343, 1353, 1357, 1368, 1372, 1381, 1390, 1392, 1405, 1408, 1411, 1417, 1418, 1429, 1450, 1464, 1488, 1490, 1491, 1492, 1497, 1500, 1505, 1506, 1507, 1516, 1517, 1526, 1597, 2270, 3018, 3021, 3026, 3029, 3045, 3048, 3050, 3061, 3069, 3070, 3074, 3077, 3079, 3084, 3087, 3105, 3113, 3114, 3123, 3129, 3134, 3140, 3144, 3161, 3549
Zero-point energy: 259.8 kcal/mol
Entropy at 298.15 K (vibrations below 60 cm^-1 counted as 60): 666.3 J/(mol K)
Rotational constants (GHz): 0.392, 0.169, 0.147